Computed reaction thermochemistry (gas phase, 298.15 K, ±2 kJ/mol):

reaction: ΔH (kJ/mol); ΔG (kJ/mol)
C#CC(C)=CBr + C → C#C + CC(C)=CBr: 28; 28
C#CC(C)=CBr + C=CC=C → C#CC1(C)CC=CCC1Br: -165; -100
C#CC(C)=CBr + O → C#CC(C)C(O)Br: -45; 4
C#CC(C)=CBr + [H][H] → C#CC(C)CBr: -114; -77
C#CC(C)=CBr + Cl → C#CC(C)C(Cl)Br: -36; 10
C#CC(C)=CBr + Br → C#CC(C)(Br)CBr: -56; -8
C#CC(C)=CBr + BrBr → C#CC(C)(Br)C(Br)Br: -77; -26
C#CC(C)=CBr + Cl → C#CC(C)=CCl + Br: 4; 4
OCc1ccc(Cl)o1 + O[N+](=O)[O-] → O=[N+]([O-])c1cc(CO)oc1Cl + O: -102; -96
OCc1ccc(Cl)o1 + O[N+](=O)[O-] → O=[N+]([O-])c1cc(Cl)oc1CO + O: -116; -108
OCc1ccc(Cl)o1 + ClCl → OC(Cl)c1ccc(Cl)o1 + Cl: -130; -127
OCc1ccc(Cl)o1 + C → CO + Cc1ccc(Cl)o1: 14; 7
OCc1ccc(Cl)o1 + ClCl → OCc1oc(Cl)cc1Cl + Cl: -108; -107
OCc1ccc(Cl)o1 → O=Cc1ccc(Cl)o1 + [H][H]: 65; 30
OCc1ccc(Cl)o1 + ClCl → OCc1cc(Cl)c(Cl)o1 + Cl: -106; -104
ONc1nnoc1Br + Cl → ONc1nnoc1Cl + Br: 5; 5
FC(F)CCBr + Cl → FC(F)CCCl + Br: 9; 8
FC(F)CCBr + ClCl → FC(F)C(Cl)CBr + Cl: -107; -104
FC(F)CCBr → C=CC(F)F + Br: 78; 34
FC(F)CCBr + C → CC(F)F + CCBr: 5; -3
FC(F)CCBr + N → NCCC(F)F + Br: 18; 20
FC(F)CCBr + C → CCCBr + FCF: 35; 28
FC(F)CCBr + ClCl → FC(F)CC(Cl)Br + Cl: -106; -104